A distorted molecule, calculated positions (Å) and forces (meV/Å, ±9). Atoms in the order of the SMILES, hydrogens last

C[S@@](=O)C[C@@H](N)c1ccccc1

Energy above the relaxed shape: 423 meV

atom x y z Fx Fy Fz
C1 -3.150 -1.094 1.493 -989 -1160 -143
S2 -1.519 -1.326 0.895 1054 423 -441
O3 -1.462 -2.596 0.131 -218 -138 41
C4 -1.613 -0.009 -0.355 450 201 123
C5 -0.334 -0.029 -1.247 -1580 537 -64
N6 -0.554 1.002 -2.271 862 -2 -1299
C7 0.883 0.280 -0.451 541 -3088 -218
C8 1.688 -0.805 -0.060 870 -832 569
C9 2.855 -0.618 0.708 -1426 3230 -614
C10 3.204 0.733 1.057 -493 -1491 -683
C11 2.395 1.777 0.619 1661 414 1494
C12 1.272 1.512 -0.099 -1897 3505 -953
H13 -3.265 -0.130 1.935 -74 798 57
H14 -3.309 -1.832 2.275 21 -111 13
H15 -3.856 -1.305 0.675 133 291 290
H16 -1.630 0.958 0.182 -236 -368 -254
H17 -2.543 -0.182 -0.933 511 155 174
H18 -0.265 -1.030 -1.653 199 -290 -132
H19 -1.355 0.759 -2.873 645 79 441
H20 0.296 1.061 -2.897 -1380 -140 934
H21 1.429 -1.841 -0.332 -89 658 43
H22 3.467 -1.398 1.020 808 -1343 370
H23 4.105 0.932 1.608 125 15 186
H24 2.665 2.797 0.933 -263 -506 -418
H25 0.627 2.361 -0.459 761 -839 486